# Calculated electron affinities of radicals (isolated molecules, 298.15 K, from a machine-learned potential, ±2 kJ/mol)

| radical | anion | electron affinity (kJ/mol) |
| --- | --- | --- |
| C=CC([NH])c1cc[nH]c1 | C=CC([NH-])c1cc[nH]c1 | 103.1 |
| C=CC(N)C1=C[N]C=C1 | C=CC(N)c1cc[n-]c1 | 225.9 |
| C=CC([N]C(=O)C(O)(F)NO)c1ncn[nH]1 | C=CC([N-]C(=O)C(O)(F)NO)c1ncn[nH]1 | 419.6 |
| C=CC(NC(=O)C(O)(F)NO)C1=NC=N[N]1 | C=CC(NC(=O)C(O)(F)NO)c1ncn[n-]1 | 412.6 |